**Conformers, calculated (isolated molecules, atoms numbered as in the SMILES, hydrogens last, ±0.004 eV)**

NS(=O)(=O)c1ccc(C#CCl)[nH]1:

| conformer | shape | energy above the lowest (eV) |
| --- | --- | --- |
| 1 | H13-N1-S2-O3 -8°; N1-S2-C5-C6 -91° | 0.000 |
| 2 | H13-N1-S2-O3 -4°; N1-S2-C5-C6 180° | 0.103 |

NCc1cccc(-c2ccc(N)cc2)c1:

| conformer | shape | energy above the lowest (eV) |
| --- | --- | --- |
| 1 | H16-N1-C2-C3 -59°; N1-C2-C3-C4 -93°; C6-C7-C8-C9 36°; C10-C11-N12-H25 156° | 0.000 |
| 2 | H16-N1-C2-C3 -60°; N1-C2-C3-C4 79°; C6-C7-C8-C9 -38°; C10-C11-N12-H25 28° | 0.001 |
| 3 | H16-N1-C2-C3 58°; N1-C2-C3-C4 90°; C6-C7-C8-C9 -142°; C10-C11-N12-H25 156° | 0.002 |
| 4 | H16-N1-C2-C3 -178°; N1-C2-C3-C4 45°; C6-C7-C8-C9 -36°; C10-C11-N12-H25 28° | 0.005 |

NN[C@H]1CCC[C@H](/C=N\O)C1:

| conformer | shape | energy above the lowest (eV) |
| --- | --- | --- |
| 1 | H12-N1-N2-C3 85°; N1-N2-C3-C4 173°; C6-C7-C8-N9 159°; C8-N9-O10-H24 -177°; N2 on C3 axial; C8 on C7 equatorial | 0.000 |
| 2 | H12-N1-N2-C3 -88°; N1-N2-C3-C4 73°; C6-C7-C8-N9 157°; C8-N9-O10-H24 -178°; N2 on C3 axial; C8 on C7 equatorial | 0.027 |
| 3 | H12-N1-N2-C3 86°; N1-N2-C3-C4 -178°; C6-C7-C8-N9 156°; C8-N9-O10-H24 -179°; N2 on C3 axial; C8 on C7 equatorial | 0.066 |
| 4 | H12-N1-N2-C3 -88°; N1-N2-C3-C4 71°; C6-C7-C8-N9 -63°; C8-N9-O10-H24 180°; N2 on C3 axial; C8 on C7 equatorial | 0.115 |
| 5 | H12-N1-N2-C3 -92°; N1-N2-C3-C4 -69°; C6-C7-C8-N9 160°; C8-N9-O10-H24 -178°; N2 on C3 equatorial; C8 on C7 axial | 0.123 |

NN[C@H]1CCC[C@@H](/C=N/O)C1:

| conformer | shape | energy above the lowest (eV) |
| --- | --- | --- |
| 1 | H12-N1-N2-C3 88°; N1-N2-C3-C4 167°; C6-C7-C8-N9 122°; C8-N9-O10-H24 180°; N2 on C3 equatorial; C8 on C7 equatorial | 0.000 |
| 2 | H12-N1-N2-C3 -87°; N1-N2-C3-C4 73°; C6-C7-C8-N9 122°; C8-N9-O10-H24 -180°; N2 on C3 equatorial; C8 on C7 equatorial | 0.001 |
| 3 | H12-N1-N2-C3 30°; N1-N2-C3-C4 72°; C6-C7-C8-N9 3°; C8-N9-O10-H24 -180°; N2 on C3 equatorial; C8 on C7 equatorial | 0.007 |
| 4 | H12-N1-N2-C3 -154°; N1-N2-C3-C4 70°; C6-C7-C8-N9 -120°; C8-N9-O10-H24 -180°; N2 on C3 equatorial; C8 on C7 equatorial | 0.011 |
| 5 | H12-N1-N2-C3 90°; N1-N2-C3-C4 177°; C6-C7-C8-N9 -120°; C8-N9-O10-H24 180°; N2 on C3 equatorial; C8 on C7 equatorial | 0.028 |

NN[C@H]1CCC[C@@H](/C=N\O)C1:

| conformer | shape | energy above the lowest (eV) |
| --- | --- | --- |
| 1 | H12-N1-N2-C3 -90°; N1-N2-C3-C4 60°; C6-C7-C8-N9 -82°; C8-N9-O10-H24 -178°; N2 on C3 equatorial; C8 on C7 equatorial | 0.000 |
| 2 | H12-N1-N2-C3 -92°; N1-N2-C3-C4 -69°; C6-C7-C8-N9 -112°; C8-N9-O10-H24 -180°; N2 on C3 equatorial; C8 on C7 equatorial | 0.028 |
| 3 | H12-N1-N2-C3 -89°; N1-N2-C3-C4 167°; C6-C7-C8-N9 63°; C8-N9-O10-H24 179°; N2 on C3 equatorial; C8 on C7 equatorial | 0.080 |
| 4 | H12-N1-N2-C3 86°; N1-N2-C3-C4 62°; C6-C7-C8-N9 63°; C8-N9-O10-H24 180°; N2 on C3 equatorial; C8 on C7 equatorial | 0.089 |

CC(=O)NCC(=O)OO[N+](=O)[O-]:

| conformer | shape | energy above the lowest (eV) |
| --- | --- | --- |
| 1 | C1-C2-N4-C5 170°; C2-N4-C5-C6 -74°; N4-C5-C6-O7 -15°; C5-C6-O8-O9 179°; C6-O8-O9-N10 -81° | 0.000 |
| 2 | C1-C2-N4-C5 179°; C2-N4-C5-C6 176°; N4-C5-C6-O7 3°; C5-C6-O8-O9 178°; C6-O8-O9-N10 82° | 0.002 |
| 3 | C1-C2-N4-C5 -169°; C2-N4-C5-C6 91°; N4-C5-C6-O7 12°; C5-C6-O8-O9 -173°; C6-O8-O9-N10 -82° | 0.020 |
| 4 | C1-C2-N4-C5 -173°; C2-N4-C5-C6 94°; N4-C5-C6-O7 11°; C5-C6-O8-O9 -173°; C6-O8-O9-N10 -83° | 0.022 |
| 5 | C1-C2-N4-C5 176°; C2-N4-C5-C6 -69°; N4-C5-C6-O7 164°; C5-C6-O8-O9 180°; C6-O8-O9-N10 81° | 0.058 |